Computed conformers (isolated molecules, atoms numbered as in the SMILES, hydrogens last, ±0.4 kJ/mol)

CN[C@H]1N[C@H]2CSCC[C@H]2C[C@H]1Oc1ccncc1F

conformer	shape	ΔE (kJ/mol)
1	C1-N2-C3-N4 69°; C11-C12-O13-C14 -79°; C12-O13-C14-C15 -3°; N2 on C3 axial; C6 on C5 axial; C9 on C10 equatorial; O13 on C12 equatorial; N4 on C5 equatorial; C11 on C10 axial	0.0
2	C1-N2-C3-N4 70°; C11-C12-O13-C14 -179°; C12-O13-C14-C15 -152°; N2 on C3 axial; C6 on C5 axial; C9 on C10 equatorial; O13 on C12 equatorial; N4 on C5 equatorial; C11 on C10 axial	8.2
3	C1-N2-C3-N4 69°; C11-C12-O13-C14 -76°; C12-O13-C14-C15 -7°	18.8
4	C1-N2-C3-N4 70°; C11-C12-O13-C14 -57°; C12-O13-C14-C15 151°	23.9

CN[C@H]1N[C@H]2CSCC[C@@H]2C[C@H]1Oc1ccncc1F

conformer	shape	ΔE (kJ/mol)
1	C1-N2-C3-N4 59°; C11-C12-O13-C14 -78°; C12-O13-C14-C15 -4°; N2 on C3 equatorial; C6 on C5 equatorial; C9 on C10 equatorial; O13 on C12 axial; N4 on C5 equatorial; C11 on C10 equatorial	0.0
2	C1-N2-C3-N4 162°; C11-C12-O13-C14 -156°; C12-O13-C14-C15 52°; N2 on C3 equatorial; C6 on C5 equatorial; C9 on C10 equatorial; O13 on C12 axial; N4 on C5 equatorial; C11 on C10 equatorial	8.1
3	C1-N2-C3-N4 171°; C11-C12-O13-C14 -77°; C12-O13-C14-C15 -7°; N2 on C3 equatorial; C6 on C5 equatorial; C9 on C10 equatorial; O13 on C12 axial; N4 on C5 equatorial; C11 on C10 equatorial	9.0
4	C1-N2-C3-N4 60°; C11-C12-O13-C14 -112°; C12-O13-C14-C15 -146°; N2 on C3 equatorial; C6 on C5 equatorial; C9 on C10 equatorial; O13 on C12 axial; N4 on C5 equatorial; C11 on C10 equatorial	9.4
5	C1-N2-C3-N4 60°; C11-C12-O13-C14 -95°; C12-O13-C14-C15 -164°; N2 on C3 equatorial; C6 on C5 equatorial; C9 on C10 equatorial; O13 on C12 axial; N4 on C5 equatorial; C11 on C10 equatorial	9.8

CN[C@H]1N[C@@H]2CSCC[C@H]2C[C@@H]1Oc1ccncc1F

conformer	shape	ΔE (kJ/mol)
1	C1-N2-C3-N4 63°; C11-C12-O13-C14 -178°; C12-O13-C14-C15 154°; N2 on C3 axial; C6 on C5 equatorial; C9 on C10 equatorial; O13 on C12 axial; N4 on C5 equatorial; C11 on C10 equatorial	0.0
2	C1-N2-C3-N4 -75°; C11-C12-O13-C14 82°; C12-O13-C14-C15 -1°	22.2
3	C1-N2-C3-N4 73°; C11-C12-O13-C14 176°; C12-O13-C14-C15 133°	24.0
4	C1-N2-C3-N4 -70°; C11-C12-O13-C14 166°; C12-O13-C14-C15 124°	27.5
5	C1-N2-C3-N4 178°; C11-C12-O13-C14 80°; C12-O13-C14-C15 -3°	33.8

CN[C@H]1N[C@H]2NC[C@H](S)C[C@@]2(C(=O)OC)[C@H]1Cc1ccncc1

conformer	shape	ΔE (kJ/mol)
1	C1-N2-C3-N4 71°; C7-C8-S9-H35 -40°; C10-C11-C12-O13 -137°; C11-C12-O14-C15 -177°; C11-C16-C17-C18 -175°; N4 on C5 axial; S9 on C8 axial; C12 on C11 axial; C16 on C11 equatorial	0.0
2	C1-N2-C3-N4 68°; C7-C8-S9-H35 -165°; C10-C11-C12-O13 -162°; C11-C12-O14-C15 176°; C11-C16-C17-C18 -70°	4.4
3	C1-N2-C3-N4 69°; C7-C8-S9-H35 -61°; C10-C11-C12-O13 -149°; C11-C12-O14-C15 176°; C11-C16-C17-C18 -74°	7.8
4	C1-N2-C3-N4 143°; C7-C8-S9-H35 -160°; C10-C11-C12-O13 -165°; C11-C12-O14-C15 178°; C11-C16-C17-C18 -63°	7.9